# Reaction thermochemistry, computed (gas phase, 298.15 K, from a machine-learned potential, ±0.03 eV)

| reaction | type | reaction enthalpy (eV) | ΔG (eV) |
| --- | --- | --- | --- |
| CC1OCCC1CCO + chlorine, ClCl = OCCC1CCOC1CCl + hydrogen chloride, Cl | chlorination of a saturated carbon | -1.185 | -1.202 |
| CC1OCCC1CCO = C=CC1CCOC1C + water, O | loss of water | 0.376 | -0.180 |
| CC1OCCC1CCO + chlorine, ClCl = CC1OCCC1CC(O)Cl + hydrogen chloride, Cl | chlorination of a saturated carbon | -1.477 | -1.514 |
| CC1OCCC1CCO + methane, C = CC1CCOC1C + ethanol, CCO | exchange of groups with methane | 0.142 | -0.021 |